**Conformers, computed (gas phase, atoms numbered as in the SMILES, hydrogens last, machine-learned potential, ±0.004 eV)**

CS(=O)(=O)[C@H](N[C@@H]1CCSCS1)[C@H]1[C@H](F)[C@@H]2CC[C@@H]21:

conformer: shape, energy above the lowest (eV)
- 1: C1-S2-C5-N6 59°; S2-C5-N6-C7 91°; C5-N6-C7-C8 -168°; S2-C5-C13-C14 -173°; N6 on C7 equatorial, 0.000
- 2: C1-S2-C5-N6 61°; S2-C5-N6-C7 89°; C5-N6-C7-C8 -167°; S2-C5-C13-C14 84°; N6 on C7 equatorial, 0.057
- 3: C1-S2-C5-N6 61°; S2-C5-N6-C7 92°; C5-N6-C7-C8 -174°; S2-C5-C13-C14 -171°, 0.094
- 4: C1-S2-C5-N6 61°; S2-C5-N6-C7 88°; C5-N6-C7-C8 -169°; S2-C5-C13-C14 -174°, 0.095
- 5: C1-S2-C5-N6 178°; S2-C5-N6-C7 152°; C5-N6-C7-C8 -56°; S2-C5-C13-C14 179°; N6 on C7 axial, 0.267

Cn1cnc(NO)c1C#C[C@H]1C[C@H]1P(C)C:

- 1: N4-C5-N6-O7 -130°; C5-N6-O7-H22 -112°; C12-C13-P14-C15 -1°, 0.000
- 2: N4-C5-N6-O7 -132°; C5-N6-O7-H22 -115°; C12-C13-P14-C15 -103°, 0.025
- 3: N4-C5-N6-O7 -132°; C5-N6-O7-H22 -117°; C12-C13-P14-C15 154°, 0.027
- 4: N4-C5-N6-O7 131°; C5-N6-O7-H22 116°; C12-C13-P14-C15 -103°, 0.029

Cn1cnc(NO)c1C#C[C@H]1C[C@@H]1P(C)C:

- 1: N4-C5-N6-O7 132°; C5-N6-O7-H22 117°; C12-C13-P14-C15 96°, 0.000
- 2: N4-C5-N6-O7 130°; C5-N6-O7-H22 117°; C12-C13-P14-C15 98°, 0.001
- 3: N4-C5-N6-O7 -64°; C5-N6-O7-H22 106°; C12-C13-P14-C15 97°, 0.003
- 4: N4-C5-N6-O7 -62°; C5-N6-O7-H22 104°; C12-C13-P14-C15 94°, 0.010
- 5: N4-C5-N6-O7 64°; C5-N6-O7-H22 -105°; C12-C13-P14-C15 -162°, 0.036

CN(CCF)C(=O)CCCl:

- 1: C1-N2-C3-C4 -87°; N2-C3-C4-F5 64°; C1-N2-C6-O7 171°; N2-C6-C8-C9 -179°; C6-C8-C9-Cl10 -180°, 0.000
- 2: C1-N2-C3-C4 -87°; N2-C3-C4-F5 64°; C1-N2-C6-O7 175°; N2-C6-C8-C9 157°; C6-C8-C9-Cl10 -73°, 0.036
- 3: C1-N2-C3-C4 -87°; N2-C3-C4-F5 63°; C1-N2-C6-O7 168°; N2-C6-C8-C9 -167°; C6-C8-C9-Cl10 76°, 0.049
- 4: C1-N2-C3-C4 -93°; N2-C3-C4-F5 63°; C1-N2-C6-O7 173°; N2-C6-C8-C9 83°; C6-C8-C9-Cl10 179°, 0.070
- 5: C1-N2-C3-C4 -86°; N2-C3-C4-F5 63°; C1-N2-C6-O7 172°; N2-C6-C8-C9 -84°; C6-C8-C9-Cl10 -179°, 0.076

O=C[C@H]1C(=O)NC(=O)[C@H]1C1CC1:

- 1: O1-C2-C3-C4 -173°; C7-C9-C10-C11 -33°, 0.000
- 2: O1-C2-C3-C4 142°; C7-C9-C10-C11 -87°, 0.012
- 3: O1-C2-C3-C4 -31°; C7-C9-C10-C11 -158°, 0.039
- 4: O1-C2-C3-C4 -17°; C7-C9-C10-C11 -38°, 0.060
- 5: O1-C2-C3-C4 177°; C7-C9-C10-C11 170°, 0.138

O=C[C@H]1C(=O)NC(=O)[C@@H]1C1CC1:

- 1: O1-C2-C3-C4 -129°; C7-C9-C10-C11 86°, 0.000
- 2: O1-C2-C3-C4 -130°; C7-C9-C10-C11 -84°, 0.035